## Isomers of C19H21NO2S (computed, isolated molecules, 298.15 K, ±1.4 kJ/mol)

| isomer | ΔH relative to the lowest isomer listed (kJ/mol) |
| --- | --- |
| CCO[C@H]1CC[C@H](NC(=O)c2ccccc2)c2ccccc2S1 | 7 |
| CCO[C@H]1CC[C@@H](NC(=O)c2ccccc2)c2ccccc2S1 | 0 |